Electron affinities of radicals, computed (isolated molecules, 298.15 K, ±0.017 eV)

radical     anion        electron affinity (eV)
[C]#CC=NN   [C-]#CC=NN   3.160
C#CC=N[NH]  C#CC=N[NH-]  1.827